Conformers, computed (gas phase, atoms numbered as in the SMILES, hydrogens last, from a machine-learned potential, ±0.004 eV)

**COc1ccc(C)cc1Cc1ccccc1**

conformer: shape | ΔE (eV)
1: C1-O2-C3-C4 1°; C8-C9-C10-C11 3°; C9-C10-C11-C12 83° | 0.000
2: C1-O2-C3-C4 -3°; C8-C9-C10-C11 107°; C9-C10-C11-C12 -59° | 0.003
3: C1-O2-C3-C4 -3°; C8-C9-C10-C11 103°; C9-C10-C11-C12 -8° | 0.014
4: C1-O2-C3-C4 1°; C8-C9-C10-C11 85°; C9-C10-C11-C12 72° | 0.018

**COc1ccc(N)c(N(C)C)c1**

1: C1-O2-C3-C4 -1°; C5-C6-N7-H18 -27°; C6-C8-N9-C10 75° | 0.000
2: C1-O2-C3-C4 -179°; C5-C6-N7-H18 -152°; C6-C8-N9-C10 -157° | 0.016